## Reaction enthalpies from bond strengths (calculated, gas phase, 298.15 K, bond dissociation enthalpies in kJ/mol, from a machine-learned potential, ±1.8 kJ/mol)

CCC(=N)OCS + [H][H] -> CC + N=COCS; broken C-C in CCC(=N)OCS 396, H-H in [H][H] 435; formed C-H in CC 423, C-H in N=COCS 426; ΔH 831 - 849 = -18 kJ/mol